**Enthalpies of isomers, calculated (isolated molecules, 298.15 K, machine-learned potential, ±0.3 kcal/mol)**

**C12H24O2S2Si**

isomer	enthalpy above the lowest of these (kcal/mol)
C=CCS(=O)(=O)[C@H]1CCC[C@@H]([Si](C)(C)C)SC1	0.5
C=CCS(=O)(=O)[C@H]1CCC[C@H]([Si](C)(C)C)SC1	0.0

**C15H13ClO**

isomer	enthalpy above the lowest of these (kcal/mol)
O[C@H](/C=C\c1ccccc1)c1ccc(Cl)cc1	2.2
O[C@H](/C=C/c1ccccc1)c1ccc(Cl)cc1	0.0

**C2H5NS2**

isomer	enthalpy above the lowest of these (kcal/mol)
S[C@H]1N[C@H]1S	0.6
S[C@H]1N[C@@H]1S	0.0